# Geometry, calculated (gas phase, Å, at the energy minimum)

35
C12H17NO4S
C -1.3193 -0.6702 1.7346
C 1.1076 1.3917 -0.9398
C 0.1510 1.0145 2.4993
H 0.8919 2.4311 -1.1718
C -1.3357 -1.2870 -0.6765
H 1.7657 -2.3472 -4.0840
H -2.6447 -2.0510 0.8675
H 0.1196 1.9903 4.4112
N 1.0960 -1.5964 -4.0994
C -0.9727 -0.8994 -3.0409
H 0.7402 0.1605 2.8276
H 1.6498 -2.5552 -1.6861
H -1.2409 0.9016 4.1267
H 0.2582 -2.3374 0.3147
H 1.7195 0.9474 -1.7223
O 2.3555 -0.0361 0.8496
H 1.7636 2.4295 2.5196
O -1.1118 -1.3116 2.7309
H -1.3135 -0.4811 -3.9793
H -2.9427 -0.3719 0.3979
H -1.1880 2.4840 3.3247
C -0.1055 -1.9435 -0.6261
O 3.1777 2.2562 0.3517
H -2.7038 -0.2536 -1.9646
C -1.7552 -0.7715 -1.8993
C -2.1677 -1.1185 0.5717
H 0.6140 -1.5532 -4.9817
S 2.0893 1.3365 0.5223
O -0.7857 0.5490 1.5055
C 0.2617 -1.5469 -2.9812
H 0.4811 2.8428 1.3749
H 0.2022 0.8113 -0.7915
C 1.0478 2.0178 1.8077
C -0.5901 1.6383 3.6635
C 0.6848 -2.0707 -1.7572
SMILES: C[C@H](CS(C)(=O)=O)OC(=O)Cc1ccc(N)cc1